Distorted molecules: calculated positions (Å), relaxed positions (Å), forces (meV/Å, ±9) and work on the way back, half of force times distance (meV); atoms in the order of the SMILES, hydrogens last

C#Cc1ccc[nH]1

Positions:
C1 2.453 -1.548 0.904
C2 1.492 -0.885 0.538
C3 0.396 -0.138 0.118
C4 0.337 1.202 -0.205
C5 -1.049 1.375 -0.555
C6 -1.749 0.236 -0.433
N7 -0.858 -0.747 -0.056
H8 3.274 -2.116 1.237
H9 1.070 1.920 -0.151
H10 -1.498 2.378 -0.885
H11 -2.767 0.008 -0.624
H12 -1.059 -1.704 0.121

Relaxed positions:
C1 2.451 -1.559 0.912
C2 1.504 -0.903 0.548
C3 0.390 -0.142 0.122
C4 0.277 1.194 -0.203
C5 -1.071 1.431 -0.566
C6 -1.742 0.235 -0.454
N7 -0.851 -0.710 -0.038
H8 3.287 -2.128 1.235
H9 1.082 1.907 -0.176
H10 -1.502 2.367 -0.874
H11 -2.772 -0.014 -0.635
H12 -1.053 -1.677 0.131

Forces:
C1 -1447 965 -518
C2 1965 -1470 769
C3 -587 -356 -274
C4 -3388 -2305 -175
C5 -5 4148 -794
C6 572 -1439 78
N7 879 1698 111
H8 311 -190 103
H9 1485 1204 57
H10 717 -1813 603
H11 -500 -38 -88
H12 -1 -403 128

Work:
C1 -6
C2 29
C3 2
C4 111
C5 121
C6 2
N7 35
H8 3
H9 0
H10 12
H11 2
H12 -5

Sum of the work: 306 meV. Energy above the relaxed shape: 313 meV

C=C[C@@H](Cl)CCc1cccs1

Positions:
C1 2.472 -1.012 1.905
C2 1.178 -0.989 2.312
C3 0.152 -0.705 1.296
Cl4 -0.993 -2.006 1.398
C5 -0.543 0.543 1.575
C6 -1.554 0.825 0.228
C7 -0.958 0.873 -1.033
C8 -1.136 -0.328 -2.006
C9 -0.311 0.034 -3.239
C10 0.195 1.216 -3.157
S11 0.037 2.021 -1.694
H12 3.286 -1.315 2.902
H13 2.881 -1.202 1.137
H14 0.907 -1.009 3.304
H15 0.579 -0.880 0.233
H16 0.301 1.422 1.254
H17 -0.880 0.700 2.389
H18 -1.947 1.800 0.459
H19 -2.472 0.013 0.421
H20 -1.470 -1.162 -1.855
H21 -0.288 -0.814 -3.908
H22 0.981 1.555 -4.056

Relaxed positions:
C1 2.502 -1.145 2.047
C2 1.218 -0.930 2.324
C3 0.181 -0.733 1.273
Cl4 -1.038 -2.065 1.417
C5 -0.522 0.609 1.393
C6 -1.566 0.862 0.302
C7 -0.993 0.785 -1.079
C8 -1.078 -0.248 -1.972
C9 -0.354 -0.009 -3.174
C10 0.273 1.203 -3.171
S11 -0.017 2.055 -1.714
H12 3.234 -1.257 2.832
H13 2.850 -1.213 1.024
H14 0.875 -0.872 3.351
H15 0.612 -0.851 0.282
H16 0.253 1.377 1.342
H17 -0.992 0.678 2.376
H18 -2.016 1.841 0.470
H19 -2.362 0.122 0.383
H20 -1.635 -1.149 -1.764
H21 -0.302 -0.702 -3.999
H22 0.877 1.643 -3.946

Forces:
C1 -3337 -38 15394
C2 2891 702 -3312
C3 1348 -1472 -1023
Cl4 -1620 -1788 208
C5 5902 2393 -15553
C6 -2933 -1236 6248
C7 -711 -6684 -4725
C8 7015 14244 -1374
C9 -4546 -5403 3314
C10 5020 3363 -4282
S11 252 1509 136
H12 -2305 1214 -3024
H13 4759 -1757 -10814
H14 -527 -31 2027
H15 -596 1173 1738
H16 -1926 -2081 1501
H17 -4680 1738 10347
H18 -588 399 286
H19 2436 2139 -1174
H20 -4159 -8853 2067
H21 547 777 -844
H22 -2240 -308 2860

Work:
C1 1045
C2 59
C3 52
Cl4 91
C5 1556
C6 226
C7 415
C8 750
C9 322
C10 204
S11 17
H12 201
H13 547
H14 54
H15 50
H16 159
H17 176
H18 30
H19 273
H20 380
H21 78
H22 260

Sum of the work: 6945 meV. Energy above the relaxed shape: 7031 meV